**Reaction enthalpies from bond strengths (computed, isolated molecules, 298.15 K, bond dissociation enthalpies in kJ/mol, ±2 kJ/mol)**

NC(=O)C1CCCC(CO)O1 + Cl -> NC(=O)C1OC(CO)CCC1Cl + [H][H]; broken C-H in NC(=O)C1CCCC(CO)O1 420.8, Cl-H in Cl 431.1; formed C-Cl in NC(=O)C1OC(CO)CCC1Cl 357.2, H-H in [H][H] 435.4; ΔH 851.9 - 792.6 = 59.3 kJ/mol

NC(=O)C1CCCC(c2ccccc2)O1 + N -> NN + O=CC1CCCC(c2ccccc2)O1; broken N-C in NC(=O)C1CCCC(c2ccccc2)O1 427.7, N-H in N 448.6; formed N-N in NN 273.5, C-H in O=CC1CCCC(c2ccccc2)O1 376.4; ΔH 876.3 - 649.9 = 226.4 kJ/mol

NC1CCCC(C(=O)O)O1 + C -> COC(=O)C1CCCC(N)O1 + [H][H]; broken O-H in NC1CCCC(C(=O)O)O1 463.9, C-H in C 438.0; formed O-C in COC(=O)C1CCCC(N)O1 363.9, H-H in [H][H] 435.4; ΔH 901.9 - 799.3 = 102.6 kJ/mol

NC1CCCC(C(F)(F)F)O1 + OO -> NC1CCCC(O)O1 + OC(F)(F)F; broken C-C in NC1CCCC(C(F)(F)F)O1 402.1, O-O in OO 209.5; formed C-O in NC1CCCC(O)O1 415.2, C-O in OC(F)(F)F 479.6; ΔH 611.6 - 894.8 = -283.2 kJ/mol

NC1CCCC(Cc2ccccc2)O1 + S -> NS + c1ccc(CC2CCCCO2)cc1; broken N-C in NC1CCCC(Cc2ccccc2)O1 377.5, S-H in S 380.5; formed N-S in NS 278.6, C-H in c1ccc(CC2CCCCO2)cc1 402.0; ΔH 758.0 - 680.6 = 77.4 kJ/mol